Bond dissociation enthalpy by substituent (calculated, isolated molecules, 298.15 K, from a machine-learned potential, ±2 kJ/mol)

| substituent | molecule | product | bond dissociation enthalpy (kJ/mol) |
| --- | --- | --- | --- |
| phenyl | CSc1ccc(-c2ccccc2)nc1 | CSc1[c]cc(-c2ccccc2)nc1 + [H] | 464.3 |
| aminomethyl | CSc1ccc(CN)nc1 | CSc1[c]cc(CN)nc1 + [H] | 464.9 |
| cyclopropyl | CSc1ccc(C2CC2)nc1 | CSc1[c]cc(C2CC2)nc1 + [H] | 466.7 |
| acetyl | CSc1ccc(C(C)=O)nc1 | CSc1[c]cc(C(C)=O)nc1 + [H] | 466.7 |
| formyl | CSc1ccc(C=O)nc1 | CSc1[c]cc(C=O)nc1 + [H] | 467.6 |
| ethynyl | C#Cc1ccc(SC)cn1 | C#Cc1c[c]c(SC)cn1 + [H] | 468.3 |
| hydroxymethyl | CSc1ccc(CO)nc1 | CSc1[c]cc(CO)nc1 + [H] | 469.3 |
| bromo | CSc1ccc(Br)nc1 | CSc1[c]cc(Br)nc1 + [H] | 469.4 |
| carboxy | CSc1ccc(C(=O)O)nc1 | CSc1[c]cc(C(=O)O)nc1 + [H] | 469.4 |
| trifluoromethyl | CSc1ccc(C(F)(F)F)nc1 | CSc1[c]cc(C(F)(F)F)nc1 + [H] | 469.9 |
| amino | CSc1ccc(N)nc1 | CSc1[c]cc(N)nc1 + [H] | 471.5 |
| hydroxy | CSc1ccc(O)nc1 | CSc1[c]cc(O)nc1 + [H] | 471.8 |